Tree of single atoms of Mg and O, Mg6O6, calculated

Start (Å):
O (0.01, 0.00, 0.02); Mg (-0.02, 1.91, 0.01); O (0.00, 4.04, -0.08); Mg (-0.05, 5.96, 0.03); O (0.03, 7.92, -0.03); Mg (-0.02, 9.84, 0.00); O (-4.18, 4.32, 0.09); Mg (-2.08, 3.57, 0.06); O (2.13, 3.54, 0.01); Mg (4.30, 4.19, -0.13); O (-2.81, 7.88, 0.07); Mg (2.85, 7.92, 0.09)

Relaxed: Mg6O6
Energy released: 407 kcal/mol, ±2%

Relaxed positions (Å):
O -1.56 1.85 0.09
Mg -0.24 3.21 0.04
O -1.81 4.32 -0.08
Mg -0.65 5.83 -0.09
O 3.01 7.31 0.07
Mg 1.38 8.17 -0.05
O -5.01 2.71 -0.01
Mg -3.16 3.01 -0.01
O 0.98 4.62 0.03
Mg 2.62 5.43 0.10
O -0.31 7.62 -0.13
Mg 4.88 7.03 0.19